Distorted molecules: computed positions (Å) and forces (eV/Å, ±0.009); atoms in the order of the SMILES, hydrogens last

## C=CCCOCOCBr

Energy above the relaxed shape: 0.472 eV

atom x y z Fx Fy Fz
C1 -0.959 -0.789 3.620 -1.048 -2.605 -2.576
C2 -1.088 -0.914 2.267 -0.129 -0.907 2.063
C3 -0.844 0.200 1.326 -1.483 -0.056 -0.307
C4 0.277 -0.110 0.411 0.230 0.564 -1.376
O5 0.388 0.992 -0.502 0.730 -0.171 -1.258
C6 1.451 0.826 -1.440 0.791 -1.051 2.269
O7 1.238 -0.227 -2.370 1.597 0.468 1.565
C8 0.238 0.058 -3.167 -4.281 -0.798 -1.472
Br9 0.539 1.446 -4.490 0.313 0.507 -0.390
H10 -1.203 -1.645 4.241 0.156 0.196 0.046
H11 -0.699 0.095 4.067 0.647 2.024 0.982
H12 -1.408 -1.914 1.870 0.373 1.104 0.233
H13 -0.687 1.142 1.841 0.214 0.014 0.152
H14 -1.775 0.334 0.736 0.514 0.020 0.061
H15 0.152 -1.039 -0.146 -0.268 -0.074 0.032
H16 1.202 -0.178 0.930 0.897 -0.163 0.716
H17 2.372 0.486 -0.893 -0.713 0.470 -0.462
H18 1.620 1.768 -1.936 -0.217 0.231 -0.199
H19 -0.717 0.391 -2.646 1.307 -0.234 -0.409
H20 -0.033 -0.827 -3.772 0.371 0.460 0.329

## CC(=O)Oc1ccc(C)s1

Energy above the relaxed shape: 0.311 eV

atom x y z Fx Fy Fz
C1 -2.413 -1.415 -2.714 1.029 0.852 0.424
C2 -1.808 -0.395 -1.805 -1.180 2.182 0.195
O3 -2.159 0.759 -1.679 -0.196 -0.598 -0.596
O4 -0.836 -0.892 -1.076 1.546 -1.808 0.575
C5 -0.093 -0.193 -0.155 -1.061 1.816 -0.620
C6 -0.184 1.132 0.223 0.464 -0.464 0.792
C7 0.786 1.408 1.269 0.007 -0.959 -0.821
C8 1.603 0.341 1.564 -1.385 0.302 -1.025
C9 2.693 0.306 2.541 0.228 -2.187 0.814
S10 1.156 -1.074 0.576 0.722 0.614 1.090
H11 -1.647 -1.754 -3.373 0.430 -0.439 -0.524
H12 -2.771 -2.212 -2.132 -0.397 -1.175 0.669
H13 -3.199 -0.972 -3.249 -0.945 0.572 -0.699
H14 -0.898 1.857 -0.151 0.184 -0.394 0.051
H15 0.889 2.373 1.744 0.012 -0.036 0.014
H16 2.487 -0.463 3.338 0.184 0.706 -0.638
H17 3.614 -0.012 2.063 0.257 0.152 0.056
H18 2.826 1.239 3.029 0.100 0.866 0.242

## COP(OC)OCOC(F)(F)F

Energy above the relaxed shape: 0.315 eV

atom x y z Fx Fy Fz
C1 0.036 -1.308 1.903 0.002 -0.050 0.032
O2 0.483 0.049 1.888 -0.203 0.006 -0.027
P3 -0.441 1.105 1.084 1.724 1.131 -0.038
O4 0.612 2.376 1.194 -5.959 -0.733 0.781
C5 1.911 2.321 0.964 3.416 -0.312 -0.599
O6 -0.075 0.596 -0.458 -0.126 -0.009 0.155
C7 -1.124 0.419 -1.345 -0.061 -0.018 -0.076
O8 -1.644 -0.913 -1.279 0.012 0.047 0.028
C9 -1.024 -1.828 -2.042 -0.003 -0.053 -0.044
F10 -1.625 -2.989 -1.856 0.001 0.004 0.006
F11 -1.083 -1.527 -3.343 -0.006 0.010 0.007
F12 0.268 -1.971 -1.742 0.007 0.019 0.017
H13 0.579 -1.812 2.696 -0.009 0.011 0.000
H14 -1.035 -1.365 2.105 -0.006 -0.013 0.003
H15 0.249 -1.784 0.949 0.004 0.004 -0.009
H16 2.108 1.817 0.022 0.407 -0.036 -0.149
H17 2.257 3.348 0.916 0.378 0.023 -0.062
H18 2.408 1.795 1.775 0.425 -0.039 -0.026
H19 -1.979 1.045 -1.099 -0.001 0.009 -0.011
H20 -0.765 0.622 -2.351 -0.002 -0.002 0.012

## OCC[C@@H]1C=CCOO1

Energy above the relaxed shape: 1.532 eV

atom x y z Fx Fy Fz
O1 -2.787 -0.634 0.660 -0.232 3.215 -0.515
C2 -2.011 -1.650 0.156 1.536 -0.527 0.324
C3 -0.501 -1.368 0.526 0.834 -1.915 -1.983
C4 0.187 -0.344 -0.431 -2.540 1.293 5.735
C5 1.577 -0.181 -0.060 2.009 6.484 0.437
C6 2.129 1.131 0.113 -6.285 -3.980 -1.912
C7 1.169 2.259 -0.202 2.189 2.870 0.112
O8 0.095 1.930 -0.961 -1.988 -1.383 0.071
O9 -0.636 0.861 -0.142 2.065 -0.162 -1.403
H10 -2.421 0.258 0.298 -0.926 -2.372 0.885
H11 -2.358 -2.570 0.635 0.225 0.082 0.167
H12 -2.199 -1.823 -0.917 0.550 0.273 0.064
H13 0.167 -2.276 0.255 -1.264 0.831 0.942
H14 -0.369 -1.089 1.588 -0.167 -0.162 -0.645
H15 0.045 -0.617 -1.372 -0.690 -1.098 -4.201
H16 2.224 -0.962 0.065 1.188 -2.183 0.227
H17 3.084 1.309 0.338 3.436 0.573 1.001
H18 0.876 2.857 0.716 0.307 -0.677 -0.822
H19 1.634 3.027 -0.960 -0.249 -1.161 1.519

## FCC#Cc1ccc(Cl)cc1

Energy above the relaxed shape: 7.040 eV

atom x y z Fx Fy Fz
F1 2.053 -3.868 0.772 -2.392 -4.451 3.448
C2 2.568 -2.877 0.259 5.867 6.299 -8.413
C3 1.804 -1.662 0.030 -4.056 4.527 1.131
C4 1.081 -0.591 0.032 2.555 -8.346 1.166
C5 -0.162 0.056 -0.003 2.391 1.795 -0.822
C6 0.154 1.221 -0.618 3.628 4.529 -5.658
C7 -0.653 2.247 -0.840 -7.142 -8.826 7.466
C8 -2.077 2.081 -0.071 4.721 1.881 -2.382
Cl9 -3.051 3.484 -0.071 -0.420 -0.146 0.054
C10 -2.262 0.964 0.661 -6.189 2.155 0.771
C11 -1.379 0.000 0.584 2.749 -7.831 2.626
H12 2.852 -3.090 -0.973 -0.684 -0.180 2.797
H13 3.625 -2.460 0.479 -1.371 -1.523 1.088
H14 1.315 1.601 -1.538 -2.674 -1.843 3.031
H15 -0.609 3.069 -1.205 1.429 9.534 -4.851
H16 -3.318 0.836 1.158 2.360 0.103 -0.708
H17 -1.436 -1.049 1.124 -0.773 2.323 -0.741

## CC[C@@H]1O[C@@H]1S

Energy above the relaxed shape: 2.199 eV

atom x y z Fx Fy Fz
C1 -1.362 1.073 0.158 0.052 -0.104 -0.057
C2 -0.144 0.464 0.844 -0.260 0.018 1.208
C3 0.098 -0.933 0.356 -3.364 1.905 3.829
O4 1.413 -1.494 0.531 1.781 0.556 3.337
C5 1.009 -0.997 -0.623 0.268 -7.935 -8.856
S6 1.790 -0.127 -1.862 0.348 1.407 0.531
H7 -1.559 2.075 0.532 0.022 0.002 0.007
H8 -1.206 1.133 -0.919 -0.018 0.006 -0.026
H9 -2.252 0.469 0.334 -0.002 0.000 0.001
H10 0.741 1.074 0.676 0.022 0.013 -0.001
H11 -0.294 0.429 1.924 -0.053 0.211 0.046
H12 -0.701 -1.634 0.586 0.060 0.009 -0.665
H13 0.720 -2.170 -1.349 0.570 3.053 1.194
H14 1.813 0.911 -1.021 0.573 0.860 -0.547

## NC(=O)[C@@H]1CCC=C[C@H]1c1ccc(Cl)cc1

Energy above the relaxed shape: 2.456 eV

atom x y z Fx Fy Fz
N1 1.264 -0.216 2.622 -3.798 -2.246 -3.908
C2 1.559 -0.582 1.280 5.770 2.425 2.498
O3 2.784 -0.365 0.913 -4.313 -1.159 0.371
C4 0.500 -1.153 0.425 -1.258 0.611 0.290
C5 0.831 -2.599 0.043 2.604 2.283 -1.144
C6 -0.235 -3.158 -0.781 0.076 -2.865 -1.654
C7 -0.740 -2.277 -1.844 -0.265 1.913 -0.150
C8 -0.484 -0.945 -1.774 -1.985 -0.019 -5.129
C9 0.384 -0.252 -0.860 -2.536 1.075 3.878
C10 -0.201 1.179 -0.398 -1.829 -5.054 -1.883
C11 -1.630 1.337 -0.308 6.180 4.349 1.582
C12 -1.980 2.588 0.156 -4.279 -1.339 -0.676
C13 -1.076 3.594 0.357 -3.574 2.091 0.302
Cl14 -1.759 5.207 0.772 0.650 -1.031 -0.144
C15 0.200 3.417 0.103 3.252 2.021 1.729
C16 0.654 2.156 -0.162 3.155 1.267 -0.563
H17 1.878 0.189 3.252 1.284 0.800 0.782
H18 0.241 -0.252 2.774 1.378 0.304 0.623
H19 -0.498 -1.071 0.957 0.964 -0.317 -0.448
H20 1.026 -3.190 0.895 0.229 -0.645 1.011
H21 1.828 -2.488 -0.540 -1.511 -0.449 0.837
H22 -1.037 -3.471 -0.146 -0.751 -0.345 0.381
H23 0.157 -4.107 -1.273 -0.545 0.898 0.615
H24 -1.369 -2.654 -2.671 0.461 0.126 0.710
H25 -0.889 -0.320 -2.739 0.945 -1.319 2.536
H26 1.353 -0.139 -1.168 2.409 0.514 -1.248
H27 -2.212 0.576 -0.485 -3.327 -3.607 -0.943
H28 -3.108 2.713 0.212 1.627 0.507 0.320
H29 0.884 4.229 0.409 -0.228 -0.517 -0.727
H30 1.746 2.039 -0.288 -0.784 -0.265 0.154

## N#Cc1cc[nH]n1

Energy above the relaxed shape: 2.575 eV

atom x y z Fx Fy Fz
N1 2.707 -1.992 0.847 -7.087 5.222 -3.215
C2 1.726 -1.271 0.445 6.128 -4.588 3.708
C3 0.539 -0.390 0.303 7.565 -5.975 5.855
C4 0.098 -0.071 -0.818 -2.177 2.729 -9.630
C5 -0.933 0.833 -0.616 2.801 -3.360 -0.079
N6 -0.966 0.744 0.703 -5.994 5.236 1.695
N7 -0.062 0.050 1.371 -1.586 1.246 0.388
H8 0.502 -0.319 -1.774 0.187 -0.276 -0.203
H9 -1.551 1.188 -1.378 -1.297 1.093 -0.075
H10 -1.738 1.378 1.020 1.461 -1.329 1.557